Geometry (calculated, isolated molecules, Å, at the energy minimum)

C=C[C@H](C#N)OC(=O)CN(C)C, C8H12N2O2:

Rotational constants (GHz): 2.122, 0.453, 0.410

24
C8H12N2O2
H -2.134 1.090 -0.239
O -0.599 0.070 1.179
O -0.340 0.457 -1.026
C -1.372 1.449 -0.933
H 0.754 -1.858 -0.846
C 2.163 -1.044 2.086
N 1.550 -1.886 1.072
C -1.993 2.786 -2.960
C 1.093 -1.160 -0.078
H 2.931 -0.425 1.624
C 0.556 -2.788 1.629
N -0.381 3.683 0.027
H 0.165 -3.426 0.837
H 1.037 -3.426 2.369
C -0.815 2.693 -0.380
H -2.439 2.841 -3.942
H -0.280 -2.267 2.109
H 1.447 -0.393 2.599
C -1.942 1.630 -2.307
H 1.922 -0.599 -0.515
H -2.335 0.721 -2.743
H -1.599 3.698 -2.533
H 2.645 -1.681 2.826
C -0.035 -0.166 0.146

N#Cc1nc(CC(=O)[C@H]2CCCN2)nc2cc(S)ccc12, C15H14N4OS:

Rotational constants (GHz): 0.589, 0.128, 0.111

35
C15H14N4OS
N 0.092 1.915 0.713
C 1.591 0.034 0.545
H 0.840 -3.639 -1.847
H 3.165 -3.448 0.112
H 2.124 -1.482 -2.951
C -2.938 -0.743 1.788
H -0.541 4.423 0.520
C -1.157 2.411 0.931
C 2.295 -3.011 -0.377
H -4.698 3.877 1.516
O 0.770 -0.389 -1.659
C -1.906 0.196 1.408
N 2.900 -1.917 -2.464
H 1.872 -0.689 1.311
H 2.344 0.822 0.520
C 2.699 -1.659 -1.041
N -3.804 -1.446 2.095
S -2.870 6.039 0.797
C -2.638 4.311 0.999
H 1.948 -4.933 -1.368
C 2.817 -3.370 -2.656
C -3.715 3.457 1.357
C -1.378 3.796 0.793
H -4.164 6.057 1.131
C -3.517 2.111 1.501
C 0.251 0.620 0.843
C -2.230 1.566 1.287
C 1.598 -0.645 -0.816
H 3.808 -3.809 -2.518
H 2.489 -3.595 -3.668
H -4.336 1.460 1.775
C 1.870 -3.866 -1.569
H 3.610 -1.274 -0.575
H 1.511 -2.896 0.371
N -0.703 -0.287 1.196

CN(C)C(=N)CC(F)(F)F, C5H9F3N2:

Rotational constants (GHz): 2.398, 0.871, 0.744

19
C5H9F3N2
H -1.788 0.613 0.535
N 0.191 0.146 1.092
C 0.761 0.160 -0.160
H 0.715 1.466 -1.839
H 2.242 -0.173 -1.286
H -0.747 1.564 -0.873
C 0.958 -0.532 2.121
F -1.369 0.639 -3.142
H 0.513 -0.299 3.086
H 0.961 -1.616 1.976
H -1.502 0.409 2.259
F -1.542 -0.874 -1.618
F 0.196 -0.817 -2.887
C -1.245 0.031 1.271
C -0.678 -0.053 -2.228
N 1.923 -0.349 -0.339
C 0.004 0.881 -1.259
H 1.987 -0.189 2.093
H -1.580 -1.007 1.197

C#C[C@H]1COC(=O)[C@H]1Cl, C6H5ClO2:

Rotational constants (GHz): 2.269, 1.190, 0.895

14
C6H5ClO2
O 0.218 0.511 1.961
Cl 1.231 -1.913 -0.116
H -2.127 -1.075 -3.134
C -0.927 -0.156 -1.446
C 1.424 0.285 1.386
H -1.226 -0.735 1.160
H 1.996 0.227 -0.712
H -0.042 1.503 -0.536
C 1.206 -0.135 -0.065
H -1.623 1.004 1.208
C -0.180 0.434 -0.349
C -0.841 0.274 1.024
C -1.569 -0.640 -2.342
O 2.460 0.417 1.959